Computed enthalpies of homolysis (gas phase, 298.15 K, machine-learned potential, ±0.5 kcal/mol)

**CN(C)c1coc(N)n1**

bond,radicals formed,enthalpy of homolysis (kcal/mol)
C-N,[CH3] (methyl radical) + C[N]c1coc(N)n1,66.8
N-H,CN(C)c1coc([NH])n1 + [H] (hydrogen atom),83.5
C-H,[CH2]N(C)c1coc(N)n1 + [H] (hydrogen atom),92.3
C-N,C[N]C + Nc1n[c]co1,103.6
C-H,CN(C)c1[c]oc(N)n1 + [H] (hydrogen atom),108.8
C-N,CN(C)c1co[c]n1 + [NH2] (amino radical),114.9

**CN(C)c1coc(O)n1**

bond,radicals formed,enthalpy of homolysis (kcal/mol)
C-N,[CH3] (methyl radical) + C[N]c1coc(O)n1,67.5
O-H,CN(C)c1coc([O])n1 + [H] (hydrogen atom),68.7
C-H,[CH2]N(C)c1coc(O)n1 + [H] (hydrogen atom),92.7
C-N,C[N]C + Oc1n[c]co1,104.0
C-H,CN(C)c1[c]oc(O)n1 + [H] (hydrogen atom),110.9
C-O,CN(C)c1co[c]n1 + [OH] (hydroxyl radical),121.6

**CN(C)c1coc(S)n1**

bond,radicals formed,enthalpy of homolysis (kcal/mol)
C-N,[CH3] (methyl radical) + C[N]c1coc(S)n1,68.5
S-H,CN(C)c1coc([S])n1 + [H] (hydrogen atom),75.2
C-H,[CH2]N(C)c1coc(S)n1 + [H] (hydrogen atom),92.4
C-S,CN(C)c1co[c]n1 + [SH] (sulfanyl radical),93.5
C-N,C[N]C + Sc1n[c]co1,103.8
C-H,CN(C)c1[c]oc(S)n1 + [H] (hydrogen atom),110.9

**CN(C)c1nc(F)co1**

bond,radicals formed,enthalpy of homolysis (kcal/mol)
C-N,[CH3] (methyl radical) + C[N]c1nc(F)co1,68.8
C-H,[CH2]N(C)c1nc(F)co1 + [H] (hydrogen atom),92.5
C-N,C[N]C + Fc1co[c]n1,109.7
C-H,CN(C)c1nc(F)[c]o1 + [H] (hydrogen atom),116.9
C-F,CN(C)c1n[c]co1 + [F] (fluorine atom),129.7

**CN(C)c1nc(N)co1**

bond,radicals formed,enthalpy of homolysis (kcal/mol)
C-N,[CH3] (methyl radical) + C[N]c1nc(N)co1,65.8
N-H,CN(C)c1nc([NH])co1 + [H] (hydrogen atom),84.1
C-H,[CH2]N(C)c1nc(N)co1 + [H] (hydrogen atom),93.1
C-N,C[N]C + Nc1co[c]n1,108.0
C-H,CN(C)c1nc(N)[c]o1 + [H] (hydrogen atom),109.5
C-N,CN(C)c1n[c]co1 + [NH2] (amino radical),109.8

**COc1coc(Br)n1**

bond,radicals formed,enthalpy of homolysis (kcal/mol)
C-O,[CH3] (methyl radical) + [O]c1coc(Br)n1,59.8
C-Br,COc1co[c]n1 + [Br] (bromine atom),84.1
C-H,[CH2]Oc1coc(Br)n1 + [H] (hydrogen atom),98.5
C-O,C[O] (methoxy radical) + Brc1n[c]co1,107.8
C-H,COc1[c]oc(Br)n1 + [H] (hydrogen atom),122.8

**COc1coc(C)n1**

bond,radicals formed,enthalpy of homolysis (kcal/mol)
C-O,[CH3] (methyl radical) + Cc1nc([O])co1,58.1
C-H,[CH2]c1nc(OC)co1 + [H] (hydrogen atom),87.5
C-H,[CH2]Oc1coc(C)n1 + [H] (hydrogen atom),98.0
C-O,C[O] (methoxy radical) + Cc1n[c]co1,107.0
C-C,COc1co[c]n1 + [CH3] (methyl radical),113.5
C-H,COc1[c]oc(C)n1 + [H] (hydrogen atom),122.1

**COc1coc(C=O)n1**

bond,radicals formed,enthalpy of homolysis (kcal/mol)
C-O,[CH3] (methyl radical) + [O]c1coc(C=O)n1,63.0
C-H,COc1coc([C]=O)n1 + [H] (hydrogen atom),92.9
C-H,[CH2]Oc1coc(C=O)n1 + [H] (hydrogen atom),98.7
C-C,COc1co[c]n1 + [CH]=O (formyl radical),102.9
C-O,C[O] (methoxy radical) + O=Cc1n[c]co1,108.0
C-H,COc1[c]oc(C=O)n1 + [H] (hydrogen atom),122.5